## Bonds broken and formed (computed, gas phase, 298.15 K, bond dissociation enthalpies in kcal/mol, ±0.5 kcal/mol)

N=CCC1CO1 + CCl -> CN=CCC1CO1 + Cl: ΔH -4.0 kcal/mol
  broken: N-H in N=CCC1CO1 89.9, C-Cl in CCl 83.6
  formed: N-C in CN=CCC1CO1 74.5, H-Cl in Cl 103.0

COCCC(=O)C(=O)O + C -> CCCC(=O)C(=O)O + CO: ΔH -4.2 kcal/mol
  broken: C-O in COCCC(=O)C(=O)O 85.5, C-H in C 104.7
  formed: C-C in CCCC(=O)C(=O)O 89.7, O-H in CO 104.7